Proton affinities, calculated (gas phase, 298.15 K, machine-learned potential, ±2 kJ/mol):

CC(=O)NN1CCC(C#N)C1

ion formed: atom, proton affinity (kJ/mol)
CC(=[OH+])NN1CCC(C#N)C1: O, 915.8
CC(=O)N[NH+]1CCC(C#N)C1: N, 907.5
CC(=O)NN1CCC(C#[NH+])C1: N, 822.5

CC(=O)NN1CCC(C(C)(C)C)C1

CC(=O)N[NH+]1CCC(C(C)(C)C)C1: N, 952.3
CC(=[OH+])NN1CCC(C(C)(C)C)C1: O, 937.1